## Conformers of C=CO[C@@H](C#N)/C=C/OC, calculated (gas phase, atoms numbered as in the SMILES, hydrogens last, ±0.1 kcal/mol)

| conformer | shape | ΔE (kcal/mol) |
| --- | --- | --- |
| 1 | C1-C2-O3-C4 -2°; C2-O3-C4-C5 71°; O3-C4-C7-C8 117°; C7-C8-O9-C10 0° | 0.00 |
| 2 | C1-C2-O3-C4 0°; C2-O3-C4-C5 159°; O3-C4-C7-C8 127°; C7-C8-O9-C10 0° | 1.34 |
| 3 | C1-C2-O3-C4 -4°; C2-O3-C4-C5 72°; O3-C4-C7-C8 2°; C7-C8-O9-C10 0° | 1.35 |
| 4 | C1-C2-O3-C4 -153°; C2-O3-C4-C5 -61°; O3-C4-C7-C8 109°; C7-C8-O9-C10 1° | 1.98 |
| 5 | C1-C2-O3-C4 5°; C2-O3-C4-C5 -62°; O3-C4-C7-C8 107°; C7-C8-O9-C10 1° | 2.05 |

19
C=CO[C@@H](C#N)/C=C/OC conformer 1, 0.00 kcal/mol
C -0.8954 -2.9718 -1.5684
C -0.7253 -2.7560 -0.2655
O -0.4980 -1.5693 0.3655
C -0.3828 -0.4229 -0.4610
C -1.7022 -0.0712 -1.0355
N -2.7242 0.2376 -1.4789
C 0.1419 0.7056 0.3603
C 1.3247 1.2501 0.0595
O 1.9388 2.2692 0.6797
C 1.2463 2.8286 1.7849
H -0.9095 -2.1946 -2.3154
H -1.0562 -3.9857 -1.8966
H -0.7505 -3.5546 0.4603
H 0.2978 -0.6341 -1.2910
H -0.4734 1.0435 1.1797
H 1.9182 0.8895 -0.7702
H 1.8681 3.6364 2.1532
H 0.2768 3.2181 1.4726
H 1.1049 2.0817 2.5669

19
C=CO[C@@H](C#N)/C=C/OC conformer 2, 1.34 kcal/mol
C 0.7497 -1.4932 -2.0659
C 0.5539 -2.3008 -1.0253
O -0.2820 -2.1344 0.0350
C -1.0652 -0.9475 0.0609
C -2.1862 -1.2453 0.9709
N -3.0709 -1.4371 1.6891
C -0.2976 0.2422 0.5447
C -0.2565 1.3632 -0.1807
O 0.3630 2.5148 0.1202
C 1.0578 2.5367 1.3577
H 1.4424 -1.8115 -2.8279
H 0.2702 -0.5368 -2.1880
H 1.0745 -3.2415 -0.9253
H -1.4871 -0.7569 -0.9303
H 0.1870 0.1415 1.5039
H -0.7616 1.4388 -1.1354
H 1.4923 3.5259 1.4425
H 0.3709 2.3597 2.1858
H 1.8451 1.7822 1.3679

19
C=CO[C@@H](C#N)/C=C/OC conformer 3, 1.35 kcal/mol
C -1.1336 2.9957 -1.3668
C -1.4552 1.7314 -1.6292
O -1.0353 0.6077 -0.9793
C -0.0890 0.7869 0.0472
C -0.7082 1.4200 1.2369
N -1.1514 1.9048 2.1882
C 0.5038 -0.5388 0.4305
C 0.1692 -1.6700 -0.1942
O 0.6420 -2.9046 0.0619
C 1.5874 -3.0032 1.1115
H -0.4960 3.3032 -0.5535
H -1.5562 3.7644 -1.9927
H -2.1234 1.4575 -2.4311
H 0.6984 1.4647 -0.3000
H 1.2098 -0.5099 1.2465
H -0.5469 -1.6821 -1.0005
H 1.8628 -4.0498 1.1753
H 2.4712 -2.4014 0.8927
H 1.1507 -2.6767 2.0566

19
C=CO[C@@H](C#N)/C=C/OC conformer 4, 1.98 kcal/mol
C 3.1754 0.5147 0.4796
C 2.0677 0.9846 -0.0812
O 1.0723 1.5470 0.6727
C -0.2335 1.4627 0.1131
C -0.2759 2.1628 -1.1914
N -0.3022 2.6842 -2.2231
C -0.7364 0.0615 -0.0235
C -1.7188 -0.3672 0.7759
O -2.2786 -1.5854 0.8070
C -1.7542 -2.5310 -0.1124
H 3.9691 0.1448 -0.1485
H 3.3057 0.5187 1.5508
H 1.9129 1.0031 -1.1545
H -0.8655 2.0176 0.8042
H -0.2689 -0.5696 -0.7641
H -2.1735 0.2853 1.5100
H -2.3094 -3.4478 0.0474
H -1.8928 -2.1859 -1.1377
H -0.6933 -2.7000 0.0757